**Computed vibrations (isolated molecules, harmonic)**

CS/C(=N\O)c1c(C)cccc1NC(=O)[C@@H]1C[C@@H](NO)SCN1, C14H20N4O3S2:

Harmonic vibrations (cm^-1): 9, 24, 33, 39, 56, 79, 85, 92, 106, 115, 119, 132, 155, 167, 197, 207, 212, 227, 260, 270, 290, 297, 302, 313, 321, 356, 377, 382, 414, 451, 466, 474, 514, 535, 541, 560, 572, 614, 626, 638, 664, 676, 710, 737, 743, 758, 769, 796, 843, 850, 854, 908, 914, 930, 939, 958, 979, 981, 996, 999, 1014, 1018, 1038, 1064, 1064, 1070, 1109, 1117, 1130, 1158, 1188, 1224, 1231, 1245, 1271, 1274, 1285, 1299, 1306, 1322, 1327, 1331, 1362, 1373, 1382, 1384, 1388, 1420, 1470, 1472, 1475, 1476, 1485, 1490, 1504, 1505, 1511, 1513, 1568, 1633, 1643, 1656, 1748, 3036, 3036, 3039, 3051, 3053, 3072, 3099, 3101, 3132, 3135, 3148, 3153, 3180, 3198, 3244, 3466, 3474, 3523, 3831, 3840
Zero-point energy: 215.8 kcal/mol
Entropy at 298.15 K (vibrations below 60 cm^-1 counted as 60): 685.9 J/(mol K)
Rotational constants (GHz): 0.421, 0.125, 0.107

CO/C=C\OCCC(C)=O, C7H12O3:

Harmonic vibrations (cm^-1): 30, 34, 67, 72, 111, 144, 208, 251, 258, 287, 318, 365, 464, 475, 552, 618, 762, 772, 788, 846, 903, 918, 962, 980, 1020, 1073, 1110, 1131, 1177, 1194, 1210, 1234, 1244, 1283, 1350, 1382, 1400, 1413, 1438, 1452, 1473, 1485, 1489, 1503, 1509, 1516, 1731, 1781, 3016, 3040, 3043, 3050, 3070, 3097, 3111, 3134, 3151, 3157, 3164, 3212
Zero-point energy: 115.8 kcal/mol
Entropy at 298.15 K (vibrations below 60 cm^-1 counted as 60): 452.0 J/(mol K)
Rotational constants (GHz): 2.223, 0.769, 0.627

C#C[C@@H](N)C(=O)NCN(C)C, C7H13N3O:

Harmonic vibrations (cm^-1): 35, 43, 82, 100, 137, 203, 210, 250, 256, 261, 276, 322, 388, 405, 447, 457, 558, 583, 648, 654, 674, 693, 768, 847, 854, 916, 936, 1053, 1064, 1072, 1080, 1108, 1124, 1190, 1197, 1242, 1280, 1319, 1326, 1371, 1383, 1406, 1444, 1466, 1486, 1488, 1500, 1514, 1528, 1555, 1655, 1759, 2180, 2955, 2972, 3043, 3070, 3073, 3082, 3118, 3136, 3140, 3462, 3511, 3595, 3602
Zero-point energy: 128.0 kcal/mol
Entropy at 298.15 K (vibrations below 60 cm^-1 counted as 60): 461.0 J/(mol K)
Rotational constants (GHz): 1.584, 0.699, 0.663